# Computed electron affinities of radicals (isolated molecules, 298.15 K, ±0.02 eV)

{"radical": "CN(C)C1CC(C[NH])CO1", "anion": "CN(C)C1CC(C[NH-])CO1", "electron_affinity_ev": 1.072}
{"radical": "CN(C)c1ccc2c(c1)[N]C(F)=N2", "anion": "CN(C)c1ccc2nc(F)[n-]c2c1", "electron_affinity_ev": 2.837}